Computed reaction enthalpies from bond strengths (gas phase, 298.15 K, bond dissociation enthalpies in kJ/mol, machine-learned potential, ±2 kJ/mol):

O=C(CCO)NCCc1ccccc1 + [H][H] (hydrogen) → CNC(=O)CCO + Cc1ccccc1 (toluene): ΔH -26.9 kJ/mol
  broken: C-C in O=C(CCO)NCCc1ccccc1 305.9, H-H in [H][H] (hydrogen) 435.4
  formed: C-H in CNC(=O)CCO 393.5, C-H in Cc1ccccc1 (toluene) 374.7

O=C(CCO)NCF + CCl (chloromethane) → CC(CO)C(=O)NCF + Cl (hydrogen chloride): ΔH -33.9 kJ/mol
  broken: C-H in O=C(CCO)NCF 402.7, C-Cl in CCl (chloromethane) 349.7
  formed: C-C in CC(CO)C(=O)NCF 355.2, H-Cl in Cl (hydrogen chloride) 431.1

O=C(CCO)NCO + CCl (chloromethane) → CCC(=O)NCO + OCCl: ΔH -5.9 kJ/mol
  broken: C-C in O=C(CCO)NCO 353.5, C-Cl in CCl (chloromethane) 349.7
  formed: C-C in CCC(=O)NCO 361.0, C-Cl in OCCl 348.1